# Calculated conformers (gas phase, atoms numbered as in the SMILES, hydrogens last, from a machine-learned potential, ±0.004 eV)

## O=C[C@@H]1NCC[C@@H]2CSCN[C@H]21

| conformer | shape | energy above the lowest (eV) |
| --- | --- | --- |
| 1 | O1-C2-C3-N4 27°; C2 on C3 equatorial; C8 on C7 equatorial; N11 on C12 equatorial; C6 on C7 equatorial; C3 on C12 equatorial | 0.000 |
| 2 | O1-C2-C3-N4 129°; C2 on C3 equatorial; C8 on C7 equatorial; N11 on C12 equatorial; C6 on C7 equatorial; C3 on C12 equatorial; hydrogen bond N11-H···O1 2.18 Å | 0.066 |
| 3 | O1-C2-C3-N4 -5° | 0.332 |

## O=C[C@@H]1NCC[C@H]2CSCN[C@@H]21

| conformer | shape | energy above the lowest (eV) |
| --- | --- | --- |
| 1 | O1-C2-C3-N4 -18°; C2 on C3 axial; C8 on C7 equatorial; N11 on C12 equatorial; C6 on C7 equatorial; C3 on C12 equatorial | 0.000 |
| 2 | O1-C2-C3-N4 -10° | 0.133 |
| 3 | O1-C2-C3-N4 116° | 0.145 |
| 4 | O1-C2-C3-N4 8° | 0.216 |
| 5 | O1-C2-C3-N4 -135° | 0.236 |

## O=C[C@@H]1NCC[C@H]2CSCN[C@H]21

| conformer | shape | energy above the lowest (eV) |
| --- | --- | --- |
| 1 | O1-C2-C3-N4 -102°; C2 on C3 equatorial; C8 on C7 axial; N11 on C12 equatorial; C6 on C7 equatorial; C3 on C12 axial | 0.000 |
| 2 | O1-C2-C3-N4 130°; C2 on C3 equatorial; C8 on C7 axial; N11 on C12 equatorial; C6 on C7 equatorial; C3 on C12 axial; hydrogen bond N11-H···O1 2.25 Å | 0.136 |
| 3 | O1-C2-C3-N4 27°; C2 on C3 equatorial; C8 on C7 axial; N11 on C12 equatorial; C6 on C7 equatorial; C3 on C12 axial | 0.210 |
| 4 | O1-C2-C3-N4 -16° | 0.251 |
| 5 | O1-C2-C3-N4 -128° | 0.263 |

## CC(C)c1nc[nH]c1[Si](C)(C)CN

| conformer | shape | energy above the lowest (eV) |
| --- | --- | --- |
| 1 | C1-C2-C4-N5 65°; N7-C8-Si9-C10 -137°; C8-Si9-C12-N13 53°; Si9-C12-N13-H31 62°; hydrogen bond N7-H···N13 2.13 Å | 0.000 |
| 2 | C1-C2-C4-N5 97°; N7-C8-Si9-C10 -135°; C8-Si9-C12-N13 56°; Si9-C12-N13-H31 178°; hydrogen bond N7-H···N13 2.06 Å | 0.068 |
| 3 | C1-C2-C4-N5 72°; N7-C8-Si9-C10 -105°; C8-Si9-C12-N13 -52°; Si9-C12-N13-H31 -177°; hydrogen bond N7-H···N13 2.02 Å | 0.103 |
| 4 | C1-C2-C4-N5 58°; N7-C8-Si9-C10 124°; C8-Si9-C12-N13 50°; Si9-C12-N13-H31 -179° | 0.120 |
| 5 | C1-C2-C4-N5 -62°; N7-C8-Si9-C10 121°; C8-Si9-C12-N13 -175°; Si9-C12-N13-H31 67° | 0.163 |

## CC(=O)NC/C=C/c1cccc(F)c1

| conformer | shape | energy above the lowest (eV) |
| --- | --- | --- |
| 1 | C1-C2-N4-C5 174°; C2-N4-C5-C6 -82°; N4-C5-C6-C7 -121°; C6-C7-C8-C9 11° | 0.000 |
| 2 | C1-C2-N4-C5 176°; C2-N4-C5-C6 -84°; N4-C5-C6-C7 -120°; C6-C7-C8-C9 7° | 0.000 |
| 3 | C1-C2-N4-C5 -180°; C2-N4-C5-C6 113°; N4-C5-C6-C7 120°; C6-C7-C8-C9 170° | 0.001 |
| 4 | C1-C2-N4-C5 179°; C2-N4-C5-C6 130°; N4-C5-C6-C7 120°; C6-C7-C8-C9 176° | 0.003 |
| 5 | C1-C2-N4-C5 175°; C2-N4-C5-C6 -82°; N4-C5-C6-C7 104°; C6-C7-C8-C9 165° | 0.022 |

## CC(=O)NC/C=C\c1cccc(F)c1

| conformer | shape | energy above the lowest (eV) |
| --- | --- | --- |
| 1 | C1-C2-N4-C5 -178°; C2-N4-C5-C6 83°; N4-C5-C6-C7 134°; C6-C7-C8-C9 41° | 0.000 |
| 2 | C1-C2-N4-C5 -177°; C2-N4-C5-C6 93°; N4-C5-C6-C7 -129°; C6-C7-C8-C9 44° | 0.002 |
| 3 | C1-C2-N4-C5 178°; C2-N4-C5-C6 -81°; N4-C5-C6-C7 -134°; C6-C7-C8-C9 141° | 0.003 |
| 4 | C1-C2-N4-C5 177°; C2-N4-C5-C6 127°; N4-C5-C6-C7 137°; C6-C7-C8-C9 39° | 0.010 |